Bond strengths (computed, isolated molecules, 298.15 K, ±2 kJ/mol)

C#Cc1cccc(OCC#N)c1

bond	radicals formed	bond dissociation enthalpy (kJ/mol)
C-O	C#Cc1cccc([O])c1 + [CH2]C#N	231.3
C-H	C#Cc1cccc(O[CH]C#N)c1 + [H]	371.4
C-O	C#Cc1c[c]ccc1 + N#CC[O]	428.1
C-H	C#Cc1cc[c]c(OCC#N)c1 + [H]	472.6
C-C	C#Cc1cccc(O[CH2])c1 + [C]#N	472.7
C-H	C#Cc1c[c]cc(OCC#N)c1 + [H]	473.7
C-H	C#Cc1[c]c(OCC#N)ccc1 + [H]	476.6
C-H	C#Cc1[c]ccc(OCC#N)c1 + [H]	481.4
C-H	[C]#Cc1cccc(OCC#N)c1 + [H]	549.4
C-C	[C]#C + N#CCOc1c[c]ccc1	583.8

CS(=O)(=O)CS(=O)(=O)NCC(N)=O

bond	radicals formed	bond dissociation enthalpy (kJ/mol)
C-S	C[S](=O)=O + [CH2]S(=O)(=O)NCC(N)=O	301.2
C-S	[CH3] + NC(=O)CNS(=O)(=O)C[S](=O)=O	312.5
C-S	[CH2]S(C)(=O)=O + NC(=O)CN[S](=O)=O	315.1
N-S	CS(=O)(=O)C[S](=O)=O + [NH]CC(N)=O	325.4
C-C	[CH2]NS(=O)(=O)CS(C)(=O)=O + N[C]=O	347.5
C-H	CS(=O)(=O)CS(=O)(=O)N[CH]C(N)=O + [H]	371.0
C-N	CS(=O)(=O)CS([NH])(=O)=O + [CH2]C(N)=O	375.8
C-N	CS(=O)(=O)CS(=O)(=O)NC[C]=O + [NH2]	420.9
C-H	CS(=O)(=O)[CH]S(=O)(=O)NCC(N)=O + [H]	424.5
N-H	CS(=O)(=O)CS(=O)(=O)[N]CC(N)=O + [H]	429.7
C-H	[CH2]S(=O)(=O)CS(=O)(=O)NCC(N)=O + [H]	438.1
N-H	CS(=O)(=O)CS(=O)(=O)NCC([NH])=O + [H]	471.7

CC=CCC(C)(C)C

bond	radicals formed	bond dissociation enthalpy (kJ/mol)
C-C	[CH2]C=CC + C[C](C)C	301.2
C-H	CC=C[CH]C(C)(C)C + [H]	358.7
C-H	[CH2]C=CCC(C)(C)C + [H]	363.9
C-C	CC=CC[C](C)C + [CH3]	366.3
C-C	[CH]=CC + [CH2]C(C)(C)C	423.8
C-C	[CH3] + [CH]=CCC(C)(C)C	424.8
C-H	[CH2]C(C)(C)CC=CC + [H]	427.2
C-H	CC=[C]CC(C)(C)C + [H]	450.9
C-H	C[C]=CCC(C)(C)C + [H]	452.8